Bond dissociation enthalpy by substituent, calculated (gas phase, 298.15 K, machine-learned potential, ±0.6 kcal/mol):

substituent: molecule | product | bond dissociation enthalpy (kcal/mol)
methylthio: C#CCCc1cccc(SC)c1 | C#C[CH]Cc1cccc(SC)c1 + [H] | 88.9
bromo: C#CCCc1cccc(Br)c1 | C#C[CH]Cc1cccc(Br)c1 + [H] | 89.4
vinyl: C#CCCc1cccc(C=C)c1 | C#C[CH]Cc1cccc(C=C)c1 + [H] | 89.4
chloro: C#CCCc1cccc(Cl)c1 | C#C[CH]Cc1cccc(Cl)c1 + [H] | 89.4
methyl: C#CCCc1cccc(C)c1 | C#C[CH]Cc1cccc(C)c1 + [H] | 89.4
ethynyl: C#CCCc1cccc(C#C)c1 | C#C[CH]Cc1cccc(C#C)c1 + [H] | 89.5
nitro: C#CCCc1cccc([N+](=O)[O-])c1 | C#C[CH]Cc1cccc([N+](=O)[O-])c1 + [H] | 89.6
acetoxy: C#CCCc1cccc(OC(C)=O)c1 | C#C[CH]Cc1cccc(OC(C)=O)c1 + [H] | 89.7